Calculated enthalpies of isomers (gas phase, 298.15 K):

C10H14N2O (±0.2 kcal/mol)

| isomer | ΔH relative to the lowest isomer listed (kcal/mol) |
| --- | --- |
| C=C[C@@H]1c2ncoc2C[C@@H]1NCC | 0.1 |
| C=C[C@@H]1c2ncoc2C[C@H]1NCC | 0.0 |

C7H4F3N3O (±0.6 kcal/mol)

| isomer | ΔH relative to the lowest isomer listed (kcal/mol) |
| --- | --- |
| FC(F)(F)Oc1ccc2n[nH]nc2c1 | 3.4 |
| Oc1ccc2nn[nH]c2c1C(F)(F)F | 0.0 |

C7H17NOSi (±0.2 kcal/mol)

| isomer | ΔH relative to the lowest isomer listed (kcal/mol) |
| --- | --- |
| COC[N@@]1C[C@H]1[Si](C)(C)C | 2.7 |
| COC[N@@]1C[C@@H]1[Si](C)(C)C | 0.0 |

C6H13FN2O (±0.5 kcal/mol)

| isomer | ΔH relative to the lowest isomer listed (kcal/mol) |
| --- | --- |
| CN(CCN)C(=O)CCF | 14.3 |
| CC(C)[C@@H](N)C(=O)NCF | 0.0 |

C16H22N2O (±0.3 kcal/mol)

| isomer | ΔH relative to the lowest isomer listed (kcal/mol) |
| --- | --- |
| C(=C/[C@@]12CCCC[C@H]1CCCOC2)/c1ccncn1 | 5.4 |
| C(=C/[C@@]12CCCC[C@@H]1CCCOC2)/c1ccncn1 | 4.7 |
| C(=C\[C@@]12CCCC[C@@H]1CCCOC2)/c1ccncn1 | 2.3 |
| C(=C\[C@@]12CCCC[C@H]1CCCOC2)/c1ccncn1 | 0.0 |

C11H13NO3 (±0.2 kcal/mol)

| isomer | ΔH relative to the lowest isomer listed (kcal/mol) |
| --- | --- |
| CC(=O)N/C=C(/O)COc1ccccc1 | 4.9 |
| CC(=O)N/C=C(\O)COc1ccccc1 | 0.0 |

C7H9NO (±0.19 kcal/mol)

| isomer | ΔH relative to the lowest isomer listed (kcal/mol) |
| --- | --- |
| C#C/C=C\C=N/CCO | 3.3 |
| C#C/C=C/C=N\CCO | 2.8 |
| C#C/C=C\C=N\CCO | 0.0 |
| C#C/C=C/C=N/CCO | 0.0 |

C5H4BrNO2 (±0.4 kcal/mol)

| isomer | ΔH relative to the lowest isomer listed (kcal/mol) |
| --- | --- |
| C#C/C=N\OC(=O)CBr | 77.4 |
| N#CC(=O)/C=C/[C@@H](O)Br | 25.8 |
| N#C/C=C/C(=O)OCBr | 14.0 |
| CC(=O)c1nc(Br)co1 | 12.3 |
| N#C[C@@H]1C[C@@H](Br)OC1=O | 0.0 |